## Bond lengths and angles of Nc1ccc([C@H](O)C(=O)CC(F)(F)F)cc1, computed (gas phase, atoms numbered as in the SMILES, hydrogens last)

bond: length (Å)
N1-C2: 1.394
C2:C3: 1.395
C3:C4: 1.389
C4:C5: 1.390
C5-C6: 1.511
C6-O7: 1.401
C6-C8: 1.526
C8=O9: 1.211
C8-C10: 1.517
C10-C11: 1.508
C11-F12: 1.335
C11-F13: 1.335
C11-F14: 1.341
C5:C15: 1.394
C15:C16: 1.386
C16:C2: 1.399

angle: value (degrees)
N1-C2-C3: 120.7
N1-C2-C16: 120.5
C3-C2-C16: 118.7
C2-C3-C4: 120.4
C3-C4-C5: 120.9
C4-C5-C6: 121.2
C4-C5-C15: 118.7
C6-C5-C15: 120.1
C5-C6-O7: 112.0
C5-C6-C8: 109.4
O7-C6-C8: 109.2
C6-C8-O9: 119.9
C6-C8-C10: 119.5
O9-C8-C10: 120.6